Computed positions (Å), a relaxed molecule. Atoms in the order of the SMILES, hydrogens last

C1: at (0.618, 3.254, -0.963)
S2: at (1.659, 2.303, 0.101)
O3: at (2.909, 2.105, -0.572)
O4: at (1.610, 2.898, 1.404)
C5: at (0.839, 0.743, 0.184)
C6: at (-0.135, 0.529, 1.155)
C7: at (-0.783, -0.695, 1.225)
C8: at (-0.464, -1.686, 0.299)
N9: at (-1.052, -2.972, 0.362)
N10: at (-2.441, -3.116, 0.299)
O11: at (-2.820, -4.194, -0.119)
O12: at (-3.127, -2.201, 0.698)
C13: at (0.518, -1.471, -0.666)
C14: at (1.182, -0.254, -0.720)
H15: at (0.566, 2.769, -1.934)
H16: at (1.090, 4.231, -1.048)
H17: at (-0.365, 3.343, -0.511)
H18: at (-0.353, 1.308, 1.872)
H19: at (-1.523, -0.884, 1.985)
H20: at (-0.655, -3.679, -0.238)
H21: at (0.764, -2.256, -1.369)
H22: at (1.962, -0.076, -1.446)

Bonds of each atom but hydrogen, with their lengths:
C1: S2 1.766, H15 1.087, H16 1.088, H17 1.086
S2: C1 1.766, O3 1.433, O4 1.433, C5 1.764
O3: S2 1.433
O4: S2 1.433
C5: S2 1.764, C6 1.392, C14 1.389
C6: C5 1.392, C7 1.387, H18 1.081
C7: C6 1.387, C8 1.393, H19 1.077
C8: C7 1.393, N9 1.415, C13 1.393
N9: C8 1.415, N10 1.398, H20 1.009
N10: N9 1.398, O11 1.217, O12 1.211
O11: N10 1.217
O12: N10 1.211
C13: C8 1.393, C14 1.387, H21 1.082
C14: C5 1.389, C13 1.387, H22 1.080

Double bonds: S2=O3, S2=O4, N10=O11
Aromatic bonds: C5:C6, C5:C14, C6:C7, C7:C8, C8:C13, C13:C14

SMILES: CS(=O)(=O)c1ccc(N[N+](=O)[O-])cc1